Isomers, computed (gas phase, 298.15 K, ±0.5 kcal/mol)

C10H12BF:

| isomer | ΔH relative to the lowest isomer listed (kcal/mol) |
| --- | --- |
| C=C(C)CBc1ccc(F)cc1 | 0.0 |
| C=CCCBc1ccc(F)cc1 | 4.6 |
| Fc1ccc(CBC2CC2)cc1 | 9.1 |

C6H13NO2Si:

| isomer | ΔH relative to the lowest isomer listed (kcal/mol) |
| --- | --- |
| C[Si](C)(C)CC(=O)/N=C\O | 0.0 |
| CN(C)CC(=O)C(=O)C[SiH3] | 57.3 |
| CN(C[C@@H]1CO1)C(=O)C[SiH3] | 62.8 |
| C/C(=C/[Si](C)(C)C)[N+](=O)[O-] | 77.3 |
| O=[N+]([O-])[C@H]1CC[C@H]([SiH3])CC1 | 90.6 |

C7H17N3:

| isomer | ΔH relative to the lowest isomer listed (kcal/mol) |
| --- | --- |
| NC[C@@H]1CCCCN1CN | 0.0 |
| CN(C)[C@@H]1CCN(CN)C1 | 12.7 |
| CC[C@@H]1C[C@H](NN)CCN1 | 13.8 |
| CN(C)C/C=N/CN(C)C | 28.0 |

C11H9N3:

| isomer | ΔH relative to the lowest isomer listed (kcal/mol) |
| --- | --- |
| C(=N\c1ncccn1)/c1ccccc1 | 0.0 |
| C(=C\c1ncccn1)/c1cccnc1 | 4.0 |
| C(=N\c1ccccc1)/c1cncnc1 | 4.6 |
| C(=N\c1cccnc1)/c1ccncc1 | 6.9 |
| N#Cc1cnn(Cc2ccccc2)c1 | 7.7 |
| C(=N/c1ccccc1)/c1cnccn1 | 12.5 |
| c1ccc(/N=N/c2ccccn2)cc1 | 21.4 |
| C(=N\c1cccnn1)/c1ccccc1 | 21.9 |
| C#Cc1ccnc2cc(NC)ncc12 | 25.3 |
| C(=C\c1cccnn1)/c1cccnc1 | 27.7 |
| Cc1cccc(C#Cc2ncn[nH]2)c1 | 28.7 |
| C(=N/c1ccccc1)/c1ccnnc1 | 31.1 |